## Electron affinities of radicals (computed, gas phase, 298.15 K, ±0.7 kcal/mol)

radical                                     anion                                        electron affinity (kcal/mol)
C#CSc1c(C(C)C)nc(N(C)[N]C(F)(F)F)c(OC)c1Cl  C#CSc1c(C(C)C)nc(N(C)[N-]C(F)(F)F)c(OC)c1Cl  59.7
[C]#CSc1cccc(SC2CCC3CCCC3CN2)c1             [C-]#CSc1cccc(SC2CCC3CCCC3CN2)c1             75.4
[C]#CSc1c(C(C)C)nc(N(C)NC(F)(F)F)c(OC)c1Cl  [C-]#CSc1c(C(C)C)nc(N(C)NC(F)(F)F)c(OC)c1Cl  76.9
[C]#CSc1nnno1                               [C-]#CSc1nnno1                               89.6